Calculated conformers (isolated molecules, atoms numbered as in the SMILES, hydrogens last, machine-learned potential, ±0.4 kJ/mol)

CC[C@H](N)C(=O)OCBr:

conformer	shape	energy above the lowest (kJ/mol)
1	C1-C2-C3-N4 -64°; C2-C3-N4-H16 173°; C2-C3-C5-O6 102°; C3-C5-O7-C8 173°; C5-O7-C8-Br9 -84°	0.00
2	C1-C2-C3-N4 62°; C2-C3-N4-H16 -73°; C2-C3-C5-O6 113°; C3-C5-O7-C8 -178°; C5-O7-C8-Br9 85°	1.43
3	C1-C2-C3-N4 -176°; C2-C3-N4-H16 -67°; C2-C3-C5-O6 82°; C3-C5-O7-C8 177°; C5-O7-C8-Br9 -84°	1.76
4	C1-C2-C3-N4 -65°; C2-C3-N4-H16 173°; C2-C3-C5-O6 105°; C3-C5-O7-C8 176°; C5-O7-C8-Br9 -172°	9.54
5	C1-C2-C3-N4 63°; C2-C3-N4-H16 173°; C2-C3-C5-O6 114°; C3-C5-O7-C8 178°; C5-O7-C8-Br9 -174°	9.73

CCS(=O)(=O)NCOC(C)=O:

conformer	shape	energy above the lowest (kJ/mol)
1	C1-C2-S3-O4 -49°; C2-S3-N6-C7 -126°; S3-N6-C7-O8 -72°; N6-C7-O8-C9 -67°; C7-O8-C9-C10 178°	0.00
2	C1-C2-S3-O4 175°; C2-S3-N6-C7 125°; S3-N6-C7-O8 73°; N6-C7-O8-C9 67°; C7-O8-C9-C10 -179°	0.93
3	C1-C2-S3-O4 69°; C2-S3-N6-C7 -131°; S3-N6-C7-O8 -71°; N6-C7-O8-C9 -66°; C7-O8-C9-C10 178°; hydrogen bond N6-H···O11 2.30 Å	1.44
4	C1-C2-S3-O4 -66°; C2-S3-N6-C7 77°; S3-N6-C7-O8 -78°; N6-C7-O8-C9 -174°; C7-O8-C9-C10 -178°	8.77
5	C1-C2-S3-O4 -51°; C2-S3-N6-C7 -114°; S3-N6-C7-O8 -77°; N6-C7-O8-C9 173°; C7-O8-C9-C10 -177°	10.48

COC(=O)c1coc(NC[C@H]2COCC[C@H]2[Si](C)(C)CBr)c1:

conformer	shape	energy above the lowest (kJ/mol)
1	C1-O2-C3-O4 0°; O2-C3-C5-C6 1°; O7-C8-N9-C10 173°; C8-N9-C10-C11 176°; N9-C10-C11-C12 175°; C10 on C11 equatorial; Si17 on C16 axial	0.00
2	C1-O2-C3-O4 0°; O2-C3-C5-C6 0°; O7-C8-N9-C10 -50°; C8-N9-C10-C11 179°; N9-C10-C11-C12 174°; C10 on C11 equatorial; Si17 on C16 axial	3.85
3	C1-O2-C3-O4 0°; O2-C3-C5-C6 1°; O7-C8-N9-C10 -51°; C8-N9-C10-C11 -57°; N9-C10-C11-C12 174°; C10 on C11 equatorial; Si17 on C16 axial	4.74
4	C1-O2-C3-O4 0°; O2-C3-C5-C6 1°; O7-C8-N9-C10 -170°; C8-N9-C10-C11 -180°; N9-C10-C11-C12 64°; C10 on C11 equatorial; Si17 on C16 axial	5.28
5	C1-O2-C3-O4 0°; O2-C3-C5-C6 -1°; O7-C8-N9-C10 164°; C8-N9-C10-C11 -68°; N9-C10-C11-C12 174°; C10 on C11 equatorial; Si17 on C16 axial	5.65

Cc1cc2ccc(C(C)C)cc2o1:

conformer	shape	energy above the lowest (kJ/mol)
1	C6-C7-C8-C9 -64°	0.00
2	C6-C7-C8-C9 118°	0.15